## Computed molecules in contact (isolated molecules, best geometry found, against the relaxed molecules far apart, machine-learned potential, ±0.1 kcal/mol)

pair,interaction energy (kcal/mol),closest contact
C with FC(F)F,-1.0,H···H 2.65 Å
NC(N)=[NH2+] with FF,-2.6,H···F 2.29 Å
C=COCS with CSC,-2.7,C···H 2.91 Å
C=CCC with C#N,-3.1,C···H 2.59 Å
O=C(F)C[SiH3] with S,-3.8,O···H 2.32 Å
Cc1ccccc1 with NO,-4.4,C···H 2.45 Å
CP(C)/C=C/P with CC(N)=O,-7.1,H···O 2.47 Å
CC(=S)N(C)C with Oc1ccccc1,-10.9,S···H 2.37 Å